# Enthalpies of homolysis of CC(=O)N=CB(O)O, calculated (isolated molecules, 298.15 K, machine-learned potential, ±0.02 eV)

| bond | radicals formed | enthalpy of homolysis (eV) |
| --- | --- | --- |
| B-O | CC(=O)N=C[B]O + [OH] | 6.506 |
| O-H | CC(=O)N=CB([O])O + [H] | 5.067 |
| C-B | [CH]=NC(C)=O + O[B]O | 4.487 |
| C-H | [CH2]C(=O)N=CB(O)O + [H] | 4.202 |
| C-H | CC(=O)N=[C]B(O)O + [H] | 4.041 |
| C-N | C[C]=O + [N]=CB(O)O | 3.142 |
| C-C | [CH3] + O=[C]N=CB(O)O | 2.888 |